## Geometry, computed (isolated molecules, Å, at the energy minimum)

28
C10H14N2O2
H -2.971 3.663 0.443
H 2.333 -3.916 0.786
C 0.050 -0.168 -0.080
N 1.227 -2.256 0.234
N -1.119 1.951 -0.461
C 2.355 0.996 -1.098
H -0.820 -2.632 0.492
C -3.362 2.786 -0.080
H 3.085 -2.382 1.259
C 0.117 -2.727 1.037
H 0.268 -3.780 1.254
H -4.432 1.471 0.760
H -3.491 3.051 -1.134
C 1.229 -0.929 -0.160
H -0.857 -0.581 0.321
C -2.349 1.652 0.022
H -1.005 2.886 -0.817
C 1.190 1.744 -1.039
H 3.258 1.447 -1.486
O -4.577 2.386 0.478
O -2.683 0.585 0.508
H 3.104 -2.914 -0.431
H 1.173 2.771 -1.377
H 0.020 -2.182 1.983
H 3.321 -0.863 -0.714
C 2.392 -0.320 -0.660
C 2.506 -2.889 0.478
C 0.040 1.149 -0.520

Structure: CN(C)c1cccc(NC(=O)CO)c1

25
C10H10BrNO3
C 0.351 -1.745 3.962
H 0.460 -2.293 4.885
Br -1.004 -4.061 3.026
H -0.967 -2.099 0.851
C 0.852 -0.457 3.822
C 0.714 0.257 2.636
O 0.897 2.309 0.626
C 0.056 -0.337 1.559
C 0.275 1.526 -0.065
H -1.228 0.111 -4.868
H 0.346 -0.629 -4.528
C -0.301 -2.314 2.876
C -0.455 -1.633 1.682
H -1.082 2.485 -1.378
C -0.165 0.301 -4.755
H 1.107 1.254 2.538
H 0.604 2.656 -1.828
C -0.356 0.867 -2.501
O -0.868 -0.211 -2.293
H 1.363 0.005 4.654
N -0.142 0.292 0.321
H 0.243 0.758 -5.649
C -0.136 1.945 -1.474
H -0.618 -0.243 -0.394
O 0.057 1.256 -3.705

Structure: COC(=O)CC(=O)Nc1cccc(Br)c1

28
C11H11NO5
O 1.379 -2.556 0.683
H -0.226 1.682 -0.862
O 0.041 3.908 -1.672
H -0.747 -0.395 -0.129
O -2.503 -0.871 0.448
C 3.525 0.832 -0.650
O 2.149 4.610 -1.938
C 2.587 -0.132 -0.291
H -4.841 -1.789 1.100
C 1.776 2.388 -1.157
N 0.204 -0.729 -0.038
H 4.576 0.587 -0.588
C 1.228 0.174 -0.368
C 3.135 2.089 -1.082
C 0.329 -1.988 0.453
C -0.981 -2.741 0.671
C -4.292 -1.930 2.027
C 1.379 3.738 -1.625
C -2.231 -1.945 0.936
C 0.826 1.438 -0.801
H 2.894 -1.107 0.045
H -0.815 -3.455 1.471
H -0.097 4.810 -1.987
H -1.165 -3.319 -0.239
H -4.830 -2.585 2.700
O -3.046 -2.594 1.766
H -4.110 -0.964 2.489
H 3.855 2.843 -1.364

Structure: COC(=O)CC(=O)Nc1cccc(C(=O)O)c1

31
C12H13NO5
H 1.011 -1.277 -5.700
C -0.487 -2.898 -1.579
C -1.013 -2.137 0.661
C 0.901 -1.432 -3.094
H -1.488 -2.294 1.614
H 0.632 1.131 3.946
C -0.066 2.647 2.674
C -0.354 4.961 2.674
H -1.066 1.512 4.190
C -1.095 -3.093 -0.347
N -0.157 0.067 1.377
H -0.832 5.695 3.311
C -0.303 1.369 3.433
C 0.306 -0.752 -0.810
O -0.581 3.695 3.314
C 1.389 -2.187 -5.243
H 0.360 0.886 1.086
H -1.644 -4.004 -0.158
C -0.306 -0.955 0.426
O 0.742 -2.420 -3.988
O 0.538 2.739 1.629
H 0.713 5.153 2.594
H 1.155 -3.051 -5.854
C -0.690 0.132 2.624
H -0.795 4.961 1.682
H 2.463 -2.095 -5.101
O 1.532 -0.429 -3.323
H 0.861 0.155 -1.012
H -0.552 -3.644 -2.356
O -1.391 -0.718 3.138
C 0.217 -1.716 -1.805

Structure: COC(=O)CC(=O)Nc1cccc(C(=O)OC)c1